# Electron affinities of radicals (computed, isolated molecules, 298.15 K, from a machine-learned potential, ±0.5 kcal/mol)

radical: anion; electron affinity (kcal/mol)
CCN1CCC(C[NH])CC1: CCN1CCC(C[NH-])CC1; 19.4
COC(=O)[CH]C(=O)NCN: COC(=O)[CH-]C(=O)NCN; 64.2
COC(=O)CC(=O)[N]CN: COC(=O)CC(=O)[N-]CN; 71.0
COC(=O)CC(=O)NC[NH]: COC(=O)CC(=O)NC[NH-]; 35.4
[CH2]C(=O)OCNC(=O)CN=[N+]=[N-]: [CH2-]C(=O)OCNC(=O)CN=[N+]=[N-]; 54.0
CC(=O)OC[N]C(=O)CN=[N+]=[N-]: CC(=O)OC[N-]C(=O)CN=[N+]=[N-]; 82.4
CC(=O)OCNC(=O)[CH]N=[N+]=[N-]: CC(=O)OCNC(=O)[CH-]N=[N+]=[N-]; 43.9
CCOc1cccnc1S([NH])(=O)=O: CCOc1cccnc1S([NH-])(=O)=O; 76.0
COC1=Nc2ccc(C)cc2[N]1: COc1nc2ccc(C)cc2[n-]1; 64.5